Calculated reaction enthalpies from bond strengths (isolated molecules, 298.15 K, bond dissociation enthalpies in kJ/mol, from a machine-learned potential, ±1.9 kJ/mol)

N#CCCCCCl + S (hydrogen sulfide) → SCCl + CCCC#N
Broken: C-C in N#CCCCCCl 372.9, S-H in S (hydrogen sulfide) 380.5
Formed: C-S in SCCl 297.5, C-H in CCCC#N 426.5
ΔH = 753.4 - 724.0 = 29.4 kJ/mol